Distorted molecules, computed positions (Å) and forces (eV/Å, ±0.009). Atoms in the order of the SMILES, hydrogens last

N#Cc1ccc(/C=C\c2cccc(C#N)c2)cc1:

Energy above the relaxed shape: 0.62 eV

atom x y z Fx Fy Fz
N1 -3.12 3.48 -3.67 0.74 -0.31 0.55
C2 -2.27 3.12 -2.95 -1.21 0.64 -0.78
C3 -1.28 2.67 -2.04 0.50 -2.86 -1.23
C4 -0.82 1.30 -2.18 0.07 2.41 1.23
C5 0.16 0.86 -1.32 0.14 0.57 0.94
C6 0.71 1.69 -0.30 -1.36 0.90 -1.25
C7 1.75 1.22 0.61 0.94 2.21 -0.05
C8 1.82 0.05 1.23 2.08 -1.21 1.06
C9 0.89 -1.07 1.21 -1.22 0.76 -0.41
C10 -0.50 -0.81 1.28 -0.14 -2.50 0.52
C11 -1.42 -1.89 1.32 1.33 1.39 -0.24
C12 -0.95 -3.19 1.21 -0.78 0.06 0.03
C13 0.39 -3.42 1.11 2.27 -1.36 -0.45
C14 0.91 -4.80 0.98 -2.74 6.87 0.59
N15 1.32 -5.83 0.93 2.20 -5.60 -0.35
C16 1.34 -2.37 1.11 -2.00 -0.02 0.34
C17 0.23 3.02 -0.25 1.92 -0.94 1.25
C18 -0.72 3.49 -1.11 -0.63 0.75 0.20
H19 -1.20 0.65 -2.91 -0.54 -0.45 -0.78
H20 0.46 -0.15 -1.34 0.38 -0.84 -0.24
H21 2.58 1.97 0.80 -1.15 -1.13 -0.25
H22 2.77 -0.13 1.79 -0.94 0.12 -0.38
H23 -0.82 0.19 1.41 -0.40 0.84 -0.02
H24 -2.46 -1.69 1.43 -0.55 0.07 0.02
H25 -1.63 -4.03 1.19 -0.11 -0.01 0.07
H26 2.37 -2.54 1.05 1.45 -0.55 -0.12
H27 0.69 3.68 0.50 -0.33 -0.14 -0.30
H28 -1.10 4.49 -1.03 0.10 0.34 0.08

Bond to hydrogen, length, relaxed length, force on H away from its neighbour:
C4–H19 1.05 1.08 1.02
C5–H20 1.05 1.09 0.92
C7–H21 1.13 1.09 -1.63
C8–H22 1.12 1.08 -1.01
C10–H23 1.06 1.08 0.91
C11–H24 1.06 1.08 0.55
C12–H25 1.08 1.08 0.08
C16–H26 1.05 1.08 1.52
C17–H27 1.10 1.09 -0.43
C18–H28 1.07 1.08 0.29

C#CC/C=C\[C@H](O)C(F)F:

Energy above the relaxed shape: 1.68 eV

atom x y z Fx Fy Fz
C1 -1.82 3.51 -1.14 5.06 -5.79 3.84
C2 -1.05 2.65 -0.66 -1.22 1.43 -0.85
C3 -0.14 1.59 0.02 -1.46 -0.69 -8.30
C4 -0.92 0.59 0.61 -3.59 -0.59 3.33
C5 -0.81 -0.71 0.48 0.74 -2.48 0.16
C6 0.28 -1.45 -0.25 2.03 0.83 -0.41
O7 -0.09 -2.71 -0.65 -2.19 -1.22 0.30
C8 1.57 -1.65 0.63 0.16 3.74 -2.50
F9 2.55 -2.32 -0.01 -0.37 -0.29 -0.30
F10 2.09 -0.32 0.75 -0.46 -1.59 0.48
H11 -2.33 4.12 -1.68 -2.61 3.06 -2.44
H12 0.41 2.08 0.64 3.80 2.92 4.04
H13 0.57 1.06 -0.80 -1.52 1.75 1.79
H14 -1.75 0.95 1.34 1.34 -0.57 -1.39
H15 -1.44 -1.37 1.07 -0.14 0.15 -0.12
H16 0.58 -0.85 -1.15 0.12 -0.27 0.73
H17 0.54 -3.18 -1.17 0.67 0.22 -0.25
H18 1.43 -2.08 1.56 -0.38 -0.59 1.86

Bond to hydrogen, length, relaxed length, force on H away from its neighbour:
C1–H11 0.96 1.06 4.70
C3–H12 0.96 1.09 6.26
C3–H13 1.21 1.09 -2.88
C4–H14 1.16 1.08 -2.01
C5–H15 1.09 1.09 -0.08
C6–H16 1.12 1.09 -0.70
O7–H17 0.94 0.96 0.48
C8–H18 1.03 1.09 1.97

CC(C)(C)C[C@H](CF)C(=O)O:

Energy above the relaxed shape: 0.40 eV

atom x y z Fx Fy Fz
C1 -0.53 0.36 1.77 0.21 -1.41 0.62
C2 -1.16 0.09 0.43 1.11 1.12 -1.19
C3 -1.60 1.43 -0.22 0.85 -1.21 0.21
C4 -2.36 -0.75 0.58 0.03 -2.93 0.28
C5 -0.15 -0.63 -0.50 -0.65 -0.84 1.00
C6 1.18 0.05 -0.84 0.03 -1.82 0.31
C7 1.77 -0.71 -2.03 -0.21 3.08 -0.23
F8 2.99 -0.08 -2.34 -0.20 -0.56 -0.03
C9 2.16 -0.13 0.32 -0.84 0.06 -0.64
O10 2.41 -1.17 0.85 0.15 -0.23 0.05
O11 2.70 1.03 0.65 1.38 0.58 1.19
H12 0.26 1.07 1.75 0.81 0.59 -0.22
H13 -0.14 -0.57 2.24 -0.15 0.52 -0.41
H14 -1.24 0.74 2.47 -0.80 0.40 0.53
H15 -2.00 1.25 -1.20 -0.42 -0.11 -0.51
H16 -2.32 1.91 0.39 -0.80 0.47 0.53
H17 -0.77 2.09 -0.33 0.66 0.59 -0.01
H18 -3.05 -0.33 1.25 -0.96 0.81 0.65
H19 -2.11 -1.75 1.08 -0.18 1.08 -0.84
H20 -2.86 -0.97 -0.37 0.18 0.08 0.21
H21 -0.68 -0.83 -1.41 -0.22 0.01 -0.67
H22 0.03 -1.65 -0.07 0.16 0.88 -0.26
H23 1.01 1.09 -1.08 0.27 0.36 -0.10
H24 1.12 -0.56 -2.89 -0.06 -0.08 -0.21
H25 1.92 -1.72 -1.86 0.43 -1.63 0.52
H26 3.37 0.85 1.36 -0.76 0.19 -0.77

Bond to hydrogen, length, relaxed length, force on H away from its neighbour:
C1–H12 1.06 1.09 1.00
C1–H13 1.11 1.09 -0.66
C1–H14 1.07 1.09 1.02
C3–H15 1.07 1.09 0.64
C3–H16 1.06 1.09 1.06
C3–H17 1.07 1.08 0.88
C4–H18 1.05 1.09 1.37
C4–H19 1.15 1.09 -1.35
C4–H20 1.10 1.09 -0.28
C5–H21 1.07 1.10 0.68
C5–H22 1.12 1.09 -0.87
C6–H23 1.08 1.09 0.33
C7–H24 1.09 1.09 0.19
C7–H25 1.04 1.09 1.74
O11–H26 0.99 0.96 -1.10